# Calculated geometry (isolated molecules, Å, at the energy minimum)

## COc1ccc(C[C@H](N=O)[S@](C)=O)cc1, C10H13NO3S

Rotational constants (GHz): 1.234, 0.257, 0.240

28
C10H13NO3S
H -2.17 0.67 -0.76
H -4.71 -0.59 1.05
C 0.84 1.04 -0.86
C 4.24 -1.05 -2.10
O 3.70 -1.28 -0.81
H -4.15 -2.28 0.87
H -1.00 1.53 1.94
C -0.94 1.51 0.85
C 2.59 -0.57 -0.48
H 0.54 -0.33 2.21
H 2.56 -1.53 1.42
C 1.98 0.37 -1.31
O -2.35 -0.64 2.54
C 2.07 -0.81 0.79
H 2.37 0.58 -2.29
H -0.95 2.55 0.51
C -2.20 0.84 0.31
O -3.38 2.30 1.56
H 3.53 -1.30 -2.88
H 5.11 -1.71 -2.17
H 4.56 -0.02 -2.21
N -3.46 1.55 0.61
H 0.37 1.77 -1.51
H -4.07 -1.17 -0.52
C 0.94 -0.13 1.22
S -2.32 -0.84 1.07
C 0.31 0.80 0.40
C -4.00 -1.25 0.56

## COc1ccc(C[C@H](N=O)[S@@](C)=O)cc1, C10H13NO3S

Rotational constants (GHz): 1.425, 0.228, 0.213

28
C10H13NO3S
O 0.80 -4.32 0.52
H -1.15 0.51 -1.88
C -0.81 -0.25 0.09
S 1.22 -3.72 -0.77
C -1.09 0.75 -0.82
C -0.53 -1.66 -0.35
H -0.94 4.79 -0.21
H 3.37 -3.12 -1.64
H -1.86 5.56 1.10
H -0.52 -0.68 2.18
N 1.44 -1.22 -1.73
H 3.35 -4.70 -0.80
C 0.97 -1.91 -0.52
O 2.34 -0.44 -1.52
H -2.68 4.45 -0.02
C -0.96 1.39 1.87
C -1.32 2.06 -0.42
O -1.45 3.63 1.44
C -1.75 4.66 0.51
C -0.74 0.09 1.45
C -1.25 2.38 0.93
H -0.92 1.66 2.91
H -1.55 2.81 -1.16
H -1.02 -1.88 -1.30
H -0.89 -2.38 0.39
H 3.35 -3.19 0.16
H 1.55 -1.61 0.35
C 3.01 -3.66 -0.76

## COc1ccc(CCN=O)cc1, C9H11NO2

Rotational constants (GHz): 3.573, 0.355, 0.338

23
C9H11NO2
H -2.14 0.27 -1.22
C -0.61 0.51 1.79
H -2.66 0.54 1.18
H -0.67 -1.95 -2.54
H -0.49 0.87 5.01
H 1.53 0.45 2.09
C 0.30 -1.48 -2.74
C -1.33 0.30 -0.50
C 0.02 0.73 4.06
N 0.60 -1.83 -4.15
C 0.71 0.41 1.38
H 0.60 -0.19 4.08
C -1.63 0.46 0.84
H 1.29 0.42 -2.63
H 2.03 0.18 -0.29
H 1.03 -2.05 -2.15
O 0.82 -0.87 -4.85
H -0.41 0.52 -3.02
C -0.01 0.20 -0.94
O -1.01 0.66 3.08
H 0.68 1.58 3.87
C 1.00 0.25 0.02
C 0.31 -0.00 -2.39